Torsional profiles, calculated (isolated molecules, the rest relaxed at each angle, atoms numbered as in the SMILES, hydrogens last, from a machine-learned potential, ±0.004 eV):

**COc1ccc([C@@H]2NC(=O)NC2=O)cc1**

C1-O2-C3-C4 angle (degrees),torsional energy (eV)
-150,0.053
-120,0.128
-90,0.142
-60,0.123
-30,0.045
0,0.000
30,0.052
60,0.132
90,0.151
120,0.135
150,0.057
180,0.002

**C=Cc1ccc(C#N)cc1**

C1-C2-C3-C4 angle (degrees),torsional energy (eV)
-150,0.012
-120,0.088
-90,0.155
-60,0.089
-30,0.012
0,0.000
30,0.012
60,0.089
90,0.155
120,0.088
150,0.012
180,0.000